Isomers of C7H15NO3S, calculated (gas phase, 298.15 K, ±0.01 eV)

isomer,enthalpy above the lowest of these (eV)
CS(=O)(=O)[C@@H]1CCC[C@H](CO)N1,0.000
CS(=O)(=O)[C@@H]1CCC[C@@H](CO)N1,0.148